## Calculated bond strengths (gas phase, 298.15 K, from a machine-learned potential, ±0.5 kcal/mol)

### [N-]=[N+]=NC=CC1CO1

bond	radicals formed	bond dissociation enthalpy (kcal/mol)
C-H	[N-]=[N+]=NC=[C]C1CO1 + hydrogen atom, [H]	112.6
C-C	[CH]=CN=[N+]=[N-] + [CH]1CO1	109.3
C-H	[N-]=[N+]=N[C]=CC1CO1 + hydrogen atom, [H]	108.5
C-H	[N-]=[N+]=NC=CC1[CH]O1 + hydrogen atom, [H]	103.3
C-H	[N-]=[N+]=NC=C[C]1CO1 + hydrogen atom, [H]	90.7
C-N	[N]=[N+]=[N-] + [CH]=CC1CO1	87.0

### [N-]=[N+]=NC=CCc1ccccc1

bond	radicals formed	bond dissociation enthalpy (kcal/mol)
C-H	[N-]=[N+]=NC=CCc1cc[c]cc1 + hydrogen atom, [H]	112.9
C-H	[N-]=[N+]=NC=CCc1[c]cccc1 + hydrogen atom, [H]	112.5
C-H	[N-]=[N+]=NC=CCc1c[c]ccc1 + hydrogen atom, [H]	112.5
C-H	[N-]=[N+]=NC=[C]Cc1ccccc1 + hydrogen atom, [H]	111.0
C-H	[N-]=[N+]=N[C]=CCc1ccccc1 + hydrogen atom, [H]	108.6
C-C	[CH]=CN=[N+]=[N-] + benzyl radical, [CH2]c1ccccc1	90.8
C-N	[N]=[N+]=[N-] + [CH]=CCc1ccccc1	86.9
C-C	[CH2]C=CN=[N+]=[N-] + phenyl radical, [c]1ccccc1	85.3
C-H	[N-]=[N+]=NC=C[CH]c1ccccc1 + hydrogen atom, [H]	79.3

### [N-]=[N+]=NC=CCl

bond	radicals formed	bond dissociation enthalpy (kcal/mol)
C-H	[N-]=[N+]=NC=[C]Cl + hydrogen atom, [H]	111.4
C-H	[N-]=[N+]=N[C]=CCl + hydrogen atom, [H]	108.2
C-Cl	[CH]=CN=[N+]=[N-] + chlorine atom, [Cl]	94.9
C-N	[N]=[N+]=[N-] + [CH]=CCl	85.4

### [N-]=[N+]=NC=C[N+](=O)[O-]

bond	radicals formed	bond dissociation enthalpy (kcal/mol)
C-H	[N-]=[N+]=NC=[C][N+](=O)[O-] + hydrogen atom, [H]	119.2
C-H	[N-]=[N+]=N[C]=C[N+](=O)[O-] + hydrogen atom, [H]	110.5
C-N	[N]=[N+]=[N-] + [CH]=C[N+](=O)[O-]	87.8
C-N	[CH]=CN=[N+]=[N-] + O=[N+][O-]	71.7